# Calculated isomers (gas phase, 298.15 K)

## C9H16NOP (±2 kJ/mol)

| isomer | ΔH relative to the lowest isomer listed (kJ/mol) |
| --- | --- |
| C=C[C@H](N/C=C\C(C)=O)P(C)C | 0.0 |
| CP(C)C[C@](O)(C#N)C1CCC1 | 15.1 |
| C#CCC/N=C(\CP(C)C)OC | 135.7 |
| C#CCC/C(=N\CP(C)C)OC | 146.1 |

## C11H15NO (±1 kJ/mol)

| isomer | ΔH relative to the lowest isomer listed (kJ/mol) |
| --- | --- |
| CN(C)/C=C(\O)Cc1ccccc1 | 0.0 |
| CN(C)/C=C(/O)Cc1ccccc1 | 20.3 |

## C4H7NO2 (±1.4 kJ/mol)

| isomer | ΔH relative to the lowest isomer listed (kJ/mol) |
| --- | --- |
| N#C[C@H](O)CCO | 0.0 |
| COC[C@H](O)C#N | 50.6 |
| C#C[C@](N)(O)CO | 127.8 |

## C9H11NO (±0.9 kJ/mol)

| isomer | ΔH relative to the lowest isomer listed (kJ/mol) |
| --- | --- |
| C[C@H](/C=N/O)c1ccccc1 | 0.0 |
| C[C@H](/C=N\O)c1ccccc1 | 3.4 |